Reaction enthalpies from bond strengths (calculated, gas phase, 298.15 K, bond dissociation enthalpies in kcal/mol, from a machine-learned potential, ±0.5 kcal/mol)

CC(=O)c1nccc2nc[nH]c12 + C → CC(C)=O + c1cc2nc[nH]c2cn1: ΔH 12.8 kcal/mol
  broken: C-C in CC(=O)c1nccc2nc[nH]c12 98.3, C-H in C 104.7
  formed: C-C in CC(C)=O 84.2, C-H in c1cc2nc[nH]c2cn1 106.0

CC(=O)c1ncn[nH]1 + CCl → Cc1ncn[nH]1 + CC(=O)Cl: ΔH -7.0 kcal/mol
  broken: C-C in CC(=O)c1ncn[nH]1 105.6, C-Cl in CCl 83.6
  formed: C-C in Cc1ncn[nH]1 112.0, C-Cl in CC(=O)Cl 84.2